Reaction thermochemistry (calculated, gas phase, 298.15 K, ±3 kJ/mol)

reaction	ΔH (kJ/mol)
2-(4-pyridyl)thiophene, c1csc(-c2ccncc2)c1 + chlorine, ClCl → Clc1ccc(-c2ccncc2)s1 + hydrogen chloride, Cl	-105.2